## Deprotonation enthalpies (computed, gas phase, 298.15 K, from a machine-learned potential, ±0.6 kcal/mol)

### NCc1nc2ccc(CO)cc2[nH]1

ion formed	atom	deprotonation enthalpy (kcal/mol)
NCc1nc2ccc(CO)cc2[n-]1	N	336.5
NCc1nc2ccc(C[O-])cc2[nH]1	O	368.4

### C=CC(OC(=O)CCO)c1ccccc1

ion formed	atom	deprotonation enthalpy (kcal/mol)
C=CC(OC(=O)[CH-]CO)c1ccccc1	C	360.0
C=CC(OC(=O)CC[O-])c1ccccc1	O	365.0